Computed geometry and vibrations (gas phase, Å, at the energy minimum)

CS(=O)(=O)c1cccc([SiH3])c1, C7H10O2SSi

Harmonic vibrations (cm^-1): 24, 32, 102, 117, 156, 206, 231, 259, 305, 316, 378, 413, 437, 450, 534, 552, 662, 669, 674, 719, 761, 802, 824, 935, 943, 956, 959, 971, 975, 977, 1010, 1013, 1104, 1119, 1153, 1192, 1201, 1291, 1341, 1351, 1380, 1428, 1459, 1462, 1504, 1612, 1630, 2255, 2258, 2262, 3059, 3165, 3171, 3175, 3180, 3197, 3210
Zero-point energy: 96.5 kcal/mol
Entropy at 298.15 K (vibrations below 60 cm^-1 counted as 60): 448.8 J/(mol K)
Rotational constants (GHz): 1.630, 0.504, 0.424

21
CS(=O)(=O)c1cccc([SiH3])c1
H 2.816 2.790 1.774
S -2.076 -1.075 -0.683
H 0.667 3.597 1.012
C -1.995 -0.584 -2.379
H -1.791 0.482 -2.431
H 0.871 2.566 3.168
O -3.019 -0.217 -0.028
C 0.535 -1.653 -0.136
C 1.797 -1.343 0.353
H -1.222 -1.161 -2.879
O -2.233 -2.499 -0.650
C -0.467 -0.691 -0.064
Si 1.362 2.544 1.777
H -2.973 -0.808 -2.800
C 1.036 0.882 0.989
C -0.232 0.562 0.490
H 2.588 -2.079 0.309
C 2.041 -0.089 0.905
H 3.032 0.135 1.280
H -1.050 1.269 0.543
H 0.312 -2.627 -0.548

CC(=O)NC[C@H](CN)P(C)C, C7H17N2OP

Harmonic vibrations (cm^-1): 39, 44, 56, 62, 79, 118, 161, 192, 196, 232, 235, 269, 285, 293, 318, 336, 378, 466, 526, 587, 634, 661, 689, 719, 732, 827, 856, 870, 879, 892, 923, 967, 990, 1014, 1019, 1059, 1089, 1133, 1142, 1156, 1233, 1270, 1296, 1316, 1329, 1335, 1367, 1401, 1406, 1427, 1467, 1468, 1475, 1479, 1481, 1485, 1494, 1526, 1551, 1656, 1738, 2995, 3025, 3027, 3034, 3057, 3062, 3072, 3114, 3114, 3127, 3130, 3137, 3141, 3147, 3490, 3578, 3640
Zero-point energy: 153.3 kcal/mol
Entropy at 298.15 K (vibrations below 60 cm^-1 counted as 60): 508.7 J/(mol K)
Rotational constants (GHz): 1.485, 0.531, 0.454

28
CC(=O)NC[C@H](CN)P(C)C
H 0.684 -0.135 -1.911
C -0.235 -1.089 2.873
C -0.935 0.588 0.315
C 0.149 -0.483 0.136
P -0.209 -1.931 1.241
H -1.354 1.368 -1.589
H 1.750 -3.104 0.383
C 1.474 -2.662 1.339
H 1.001 3.631 -2.237
H -1.002 -1.577 -2.809
H -0.667 3.197 -2.673
H 2.221 -1.917 1.617
N -0.909 1.600 -0.718
H 1.471 -3.458 2.083
C -0.018 3.541 -1.871
H 0.602 -0.398 2.984
H 0.937 -1.790 -1.387
N -1.082 -1.227 -1.863
H -0.344 4.528 -1.549
C -0.021 2.624 -0.672
O 0.711 2.813 0.286
H 1.112 -0.052 0.428
H -1.519 -1.961 -1.319
H -0.796 1.092 1.268
H -0.176 -1.845 3.655
C 0.248 -0.941 -1.319
H -1.168 -0.544 3.007
H -1.924 0.132 0.301

CC(C)(C)[C@H]1CN(C(N)=O)CCO1, C9H18N2O2

Harmonic vibrations (cm^-1): 39, 54, 86, 96, 173, 210, 232, 261, 271, 290, 316, 330, 344, 373, 405, 416, 436, 454, 471, 518, 542, 585, 608, 632, 774, 790, 800, 855, 910, 951, 955, 962, 970, 977, 1017, 1047, 1065, 1084, 1108, 1121, 1150, 1177, 1232, 1235, 1260, 1286, 1305, 1311, 1325, 1343, 1379, 1391, 1400, 1401, 1411, 1417, 1431, 1464, 1474, 1487, 1493, 1497, 1501, 1503, 1512, 1516, 1530, 1633, 1752, 2954, 3009, 3027, 3030, 3035, 3053, 3062, 3099, 3102, 3104, 3108, 3113, 3127, 3133, 3152, 3161, 3576, 3688
Zero-point energy: 172.8 kcal/mol
Entropy at 298.15 K (vibrations below 60 cm^-1 counted as 60): 477.4 J/(mol K)
Rotational constants (GHz): 1.370, 0.539, 0.454

31
CC(C)(C)[C@H]1CN(C(N)=O)CCO1
H 1.567 -2.104 -0.968
C 0.315 0.251 0.020
H -1.277 -0.890 -0.888
C 0.048 0.638 2.326
N -3.373 0.151 -0.328
C 1.390 0.070 -1.057
O -3.381 0.810 1.848
H 1.795 2.201 -1.143
N -1.698 -0.561 1.143
C 0.726 0.044 -2.434
H -1.773 -0.151 3.177
H -0.581 -1.380 2.684
H 1.491 0.056 -3.211
C -0.758 -0.836 0.063
H 0.124 -0.852 -2.582
H 0.634 0.695 3.241
O 0.959 0.320 1.285
H 2.995 -1.272 -1.571
H 3.099 1.185 -1.766
H -3.276 -0.706 -0.845
H 2.832 1.315 -0.021
H -0.413 1.613 2.133
H 2.622 -1.238 0.157
H -0.292 -1.803 0.259
H -0.196 1.209 -0.166
C 2.338 1.267 -0.989
C -1.032 -0.419 2.430
H -4.311 0.515 -0.331
C 2.187 -1.216 -0.841
H 0.086 0.916 -2.580
C -2.847 0.172 0.957

CC(=O)OC[C@H](CN)S(C)(=O)=O, C6H13NO4S

Harmonic vibrations (cm^-1): 36, 39, 40, 86, 92, 122, 164, 187, 192, 238, 256, 292, 298, 329, 350, 407, 458, 486, 518, 606, 618, 657, 759, 782, 842, 866, 888, 961, 972, 988, 1003, 1027, 1074, 1078, 1134, 1139, 1163, 1196, 1264, 1286, 1292, 1345, 1355, 1361, 1368, 1408, 1423, 1439, 1453, 1461, 1480, 1488, 1496, 1511, 1671, 1789, 3031, 3066, 3067, 3080, 3082, 3107, 3142, 3172, 3178, 3183, 3183, 3506, 3597
Zero-point energy: 128.1 kcal/mol
Entropy at 298.15 K (vibrations below 60 cm^-1 counted as 60): 497.6 J/(mol K)
Rotational constants (GHz): 1.303, 0.552, 0.447

25
CC(=O)OC[C@H](CN)S(C)(=O)=O
C -1.838 1.502 0.302
H -0.951 -1.808 -1.255
H 0.026 -3.786 -0.457
C -3.259 1.865 0.002
C -0.395 -0.232 0.948
H -3.320 2.919 -0.241
C 2.414 1.414 0.157
H -0.511 -1.169 1.482
H 1.754 1.818 0.919
N 0.313 -2.913 -0.039
H 2.229 1.888 -0.803
H 0.196 0.327 -1.047
C 0.104 -1.818 -0.978
O -0.898 2.258 0.266
H 0.068 0.509 1.592
H -3.620 1.266 -0.831
O 2.437 -0.948 1.259
H 1.294 -3.002 0.200
H 3.456 1.526 0.448
O -1.726 0.199 0.619
O 2.856 -0.768 -1.179
S 2.158 -0.324 -0.006
H 0.694 -1.892 -1.895
C 0.402 -0.468 -0.328
H -3.883 1.640 0.864

Cc1csc(/N=C/n2cncn2)n1, C7H7N5S

Harmonic vibrations (cm^-1): 19, 66, 76, 126, 138, 190, 218, 283, 289, 346, 348, 504, 562, 578, 643, 656, 661, 682, 746, 751, 879, 890, 895, 914, 963, 998, 1000, 1023, 1035, 1065, 1147, 1162, 1214, 1237, 1254, 1314, 1348, 1380, 1416, 1417, 1470, 1486, 1486, 1493, 1555, 1570, 1686, 3050, 3120, 3141, 3170, 3257, 3277, 3288
Zero-point energy: 90.8 kcal/mol
Entropy at 298.15 K (vibrations below 60 cm^-1 counted as 60): 446.7 J/(mol K)
Rotational constants (GHz): 2.153, 0.311, 0.272

20
Cc1csc(/N=C/n2cncn2)n1
H 4.880 -0.208 -0.179
C 3.939 -0.360 0.343
C 2.857 0.451 -1.816
H -5.078 -0.518 2.386
N -2.576 -0.045 0.585
N -4.742 0.171 0.373
C -1.206 -0.056 0.363
N 1.510 -0.086 -0.021
H 3.869 -1.404 0.642
C -4.371 -0.289 1.608
C 0.634 0.275 -0.916
C 2.784 0.011 -0.524
H -3.424 0.657 -1.244
N -0.751 0.309 -0.766
S 1.290 0.757 -2.432
C -3.594 0.313 -0.240
N -3.078 -0.437 1.788
H 3.939 0.244 1.250
H 3.740 0.605 -2.412
H -0.622 -0.391 1.214

O/C(=C/c1ccccc1)Cc1ccco1, C13H12O2

Harmonic vibrations (cm^-1): 26, 36, 48, 98, 128, 140, 215, 269, 318, 358, 382, 414, 418, 481, 517, 553, 609, 628, 630, 645, 712, 743, 749, 763, 814, 834, 853, 864, 875, 898, 920, 937, 959, 971, 992, 1006, 1018, 1028, 1052, 1102, 1103, 1164, 1172, 1179, 1204, 1221, 1225, 1230, 1256, 1296, 1324, 1347, 1362, 1420, 1456, 1478, 1486, 1534, 1552, 1623, 1642, 1652, 1720, 3049, 3098, 3128, 3172, 3180, 3190, 3197, 3208, 3257, 3268, 3293, 3822
Zero-point energy: 136.5 kcal/mol
Entropy at 298.15 K (vibrations below 60 cm^-1 counted as 60): 471.7 J/(mol K)
Rotational constants (GHz): 1.067, 0.365, 0.296

27
O/C(=C/c1ccccc1)Cc1ccco1
C 2.784 -1.054 -0.946
C 0.431 -0.741 -1.635
H 0.712 -0.797 -2.683
H -1.411 -1.076 -3.153
C -2.315 1.412 -0.126
C -3.157 2.165 0.758
H 4.508 0.081 1.742
H -4.071 1.436 2.660
C -2.189 0.180 0.427
C 2.445 0.507 1.319
O -2.891 0.112 1.592
O -1.813 -1.167 -2.285
C 1.380 0.310 0.447
H 2.918 -1.663 -1.830
H -0.666 -1.261 0.764
C -1.450 -1.053 0.037
C 3.848 -0.852 -0.079
H -2.143 -1.897 0.043
H 4.807 -1.302 -0.293
C -0.857 -0.957 -1.331
C -3.473 1.330 1.775
H 2.310 1.130 2.192
C 3.681 -0.076 1.064
H 0.437 0.804 0.636
H -1.870 1.736 -1.050
H -3.483 3.183 0.646
C 1.527 -0.492 -0.690